Computed proton affinities (gas phase, 298.15 K, from a machine-learned potential, ±0.6 kcal/mol)

**O=C(C[SiH3])C(=O)Cc1ccc([N+](=O)[O-])cc1**

ion formed: atom; proton affinity (kcal/mol)
O=C(Cc1ccc([N+](=O)[O-])cc1)C(=[OH+])C[SiH3]: O; 193.7
O=C(C[SiH3])C(=[OH+])Cc1ccc([N+](=O)[O-])cc1: O; 189.0

**O=C(Cc1ccc(Cl)cc1)C(=O)CC1CC1**

O=C(CC1CC1)C(=[OH+])Cc1ccc(Cl)cc1: O; 194.2
O=C(Cc1ccc(Cl)cc1)C(=[OH+])CC1CC1: O; 194.1

**O=C(Cc1ccc(Cl)cc1)C(=O)Cc1cccs1**

O=C(Cc1ccc(Cl)cc1)C(=[OH+])Cc1cccs1: O; 195.1
O=C(Cc1cccs1)C(=[OH+])Cc1ccc(Cl)cc1: O; 195.1

**O=C(Cc1ccc(F)cc1)C(=O)Cc1ccco1**

O=C(Cc1ccco1)C(=[OH+])Cc1ccc(F)cc1: O; 197.0
O=C(Cc1ccc(F)cc1)C(=[OH+])Cc1ccco1: O; 193.7

**O=C(Cc1cccs1)C(=O)CC(F)F**

O=C(CC(F)F)C(=[OH+])Cc1cccs1: O; 192.1
O=C(Cc1cccs1)C(=[OH+])CC(F)F: O; 190.2

**O=C(Cc1cccs1)C(=O)CC1CO1**

O=C(CC1CO1)C(=[OH+])Cc1cccs1: O; 205.5
O=C(Cc1cccs1)C(=O)CC1C[OH+]1: O; 203.5
O=C(Cc1cccs1)C(=[OH+])CC1CO1: O; 202.4

**O=C(Cc1ccncc1)C(=O)CC(F)(F)F**

O=C(Cc1cc[nH+]cc1)C(=O)CC(F)(F)F: N; 223.9
O=C(CC(F)(F)F)C(=[OH+])Cc1ccncc1: O; 183.3
O=C(Cc1ccncc1)C(=[OH+])CC(F)(F)F: O; 180.7

**O=C(Cc1ccncc1)C(=O)Cc1ccncc1**

O=C(Cc1ccncc1)C(=O)Cc1cc[nH+]cc1: N; 226.3
O=C(Cc1ccncc1)C(=[OH+])Cc1ccncc1: O; 187.0

**O=C(O)CC(=O)C(=O)CC1CC1**

O=C(CC(O)=[OH+])C(=O)CC1CC1: O; 201.0
O=C(O)CC(=O)C(=[OH+])CC1CC1: O; 201.0

**O=C(O)CC(=O)C(=O)CCCl**

O=C(CCCl)C(=O)CC(O)=[OH+]: O; 199.2

**O=C(O)CC(=O)C(=O)Cc1ccc(Cl)cc1**

O=C(O)CC(=O)C(=[OH+])Cc1ccc(Cl)cc1: O; 201.0
O=C(CC(O)=[OH+])C(=O)Cc1ccc(Cl)cc1: O; 198.0
O=C(O)CC(=[OH+])C(=O)Cc1ccc(Cl)cc1: O; 197.6

**O=CCC(=O)C(=O)CO**

O=CCC(=[OH+])C(=O)CO: O; 190.4
O=C(CO)C(=O)CC=[OH+]: O; 189.9
O=CCC(=O)C(=O)C[OH2+]: O; 188.5